## Bond lengths and angles (calculated, gas phase, atoms numbered as in the SMILES, hydrogens last)

### C=C(NN)N1CC1

{"bond": "C1=C2", "length_angstrom": 1.342}
{"bond": "C2-N3", "length_angstrom": 1.390}
{"bond": "N3-N4", "length_angstrom": 1.406}
{"bond": "C2-N5", "length_angstrom": 1.410}
{"bond": "N5-C6", "length_angstrom": 1.467}
{"bond": "C6-C7", "length_angstrom": 1.484}
{"bond": "C7-N5", "length_angstrom": 1.450}

{"angle": "C1-C2-N3", "value_degrees": 124.7}
{"angle": "C1-C2-N5", "value_degrees": 124.3}
{"angle": "N3-C2-N5", "value_degrees": 110.9}
{"angle": "C2-N3-N4", "value_degrees": 119.1}
{"angle": "C2-N5-C6", "value_degrees": 116.4}
{"angle": "C2-N5-C7", "value_degrees": 118.3}
{"angle": "C6-N5-C7", "value_degrees": 61.1}
{"angle": "N5-C6-C7", "value_degrees": 58.9}
{"angle": "C6-C7-N5", "value_degrees": 60.0}

### C=C(NNC=O)c1nncnc1SC

{"bond": "C1=C2", "length_angstrom": 1.340}
{"bond": "C2-N3", "length_angstrom": 1.402}
{"bond": "N3-N4", "length_angstrom": 1.382}
{"bond": "N4-C5", "length_angstrom": 1.367}
{"bond": "C5=O6", "length_angstrom": 1.208}
{"bond": "C2-C7", "length_angstrom": 1.480}
{"bond": "C7:N8", "length_angstrom": 1.325}
{"bond": "N8:N9", "length_angstrom": 1.335}
{"bond": "N9:C10", "length_angstrom": 1.321}
{"bond": "C10:N11", "length_angstrom": 1.339}
{"bond": "N11:C12", "length_angstrom": 1.322}
{"bond": "C12-S13", "length_angstrom": 1.743}
{"bond": "S13-C14", "length_angstrom": 1.798}
{"bond": "C12:C7", "length_angstrom": 1.424}

{"angle": "C1-C2-N3", "value_degrees": 124.2}
{"angle": "C1-C2-C7", "value_degrees": 123.7}
{"angle": "N3-C2-C7", "value_degrees": 112.1}
{"angle": "C2-N3-N4", "value_degrees": 116.6}
{"angle": "N3-N4-C5", "value_degrees": 119.1}
{"angle": "N4-C5-O6", "value_degrees": 123.6}
{"angle": "C2-C7-N8", "value_degrees": 114.6}
{"angle": "C2-C7-C12", "value_degrees": 125.4}
{"angle": "N8-C7-C12", "value_degrees": 119.9}
{"angle": "C7-N8-N9", "value_degrees": 120.7}
{"angle": "N8-N9-C10", "value_degrees": 116.8}
{"angle": "N9-C10-N11", "value_degrees": 127.0}
{"angle": "C10-N11-C12", "value_degrees": 116.2}
{"angle": "N11-C12-S13", "value_degrees": 118.8}

### C=C(NO)[C@@]12CC[C@@](CC)(C(F)(F)F)C[C@@H]1S[C@@H]2C#N

{"bond": "C1=C2", "length_angstrom": 1.334}
{"bond": "C2-N3", "length_angstrom": 1.412}
{"bond": "N3-O4", "length_angstrom": 1.417}
{"bond": "C2-C5", "length_angstrom": 1.509}
{"bond": "C5-C6", "length_angstrom": 1.538}
{"bond": "C6-C7", "length_angstrom": 1.526}
{"bond": "C7-C8", "length_angstrom": 1.542}
{"bond": "C8-C9", "length_angstrom": 1.543}
{"bond": "C9-C10", "length_angstrom": 1.525}
{"bond": "C8-C11", "length_angstrom": 1.524}
{"bond": "C11-F12", "length_angstrom": 1.345}
{"bond": "C11-F13", "length_angstrom": 1.338}
{"bond": "C11-F14", "length_angstrom": 1.341}
{"bond": "C8-C15", "length_angstrom": 1.548}
{"bond": "C15-C16", "length_angstrom": 1.516}
{"bond": "C16-S17", "length_angstrom": 1.843}
{"bond": "S17-C18", "length_angstrom": 1.832}
{"bond": "C18-C19", "length_angstrom": 1.454}
{"bond": "C19#N20", "length_angstrom": 1.157}
{"bond": "C16-C5", "length_angstrom": 1.550}
{"bond": "C18-C5", "length_angstrom": 1.567}

{"angle": "C1-C2-N3", "value_degrees": 123.8}
{"angle": "C1-C2-C5", "value_degrees": 125.3}
{"angle": "N3-C2-C5", "value_degrees": 110.9}
{"angle": "C2-N3-O4", "value_degrees": 112.4}
{"angle": "C2-C5-C6", "value_degrees": 109.6}
{"angle": "C2-C5-C16", "value_degrees": 115.7}
{"angle": "C2-C5-C18", "value_degrees": 111.6}
{"angle": "C6-C5-C16", "value_degrees": 110.5}
{"angle": "C6-C5-C18", "value_degrees": 113.7}
{"angle": "C16-C5-C18", "value_degrees": 95.3}
{"angle": "C5-C6-C7", "value_degrees": 113.6}
{"angle": "C6-C7-C8", "value_degrees": 113.5}
{"angle": "C7-C8-C9", "value_degrees": 111.2}
{"angle": "C7-C8-C11", "value_degrees": 109.1}

### C=C(NO)[C@@]12CC[C@@](CC)(C(F)(F)F)C[C@@H]1S[C@H]2C#N

{"bond": "C1=C2", "length_angstrom": 1.333}
{"bond": "C2-N3", "length_angstrom": 1.417}
{"bond": "N3-O4", "length_angstrom": 1.420}
{"bond": "C2-C5", "length_angstrom": 1.508}
{"bond": "C5-C6", "length_angstrom": 1.538}
{"bond": "C6-C7", "length_angstrom": 1.521}
{"bond": "C7-C8", "length_angstrom": 1.534}
{"bond": "C8-C9", "length_angstrom": 1.544}
{"bond": "C9-C10", "length_angstrom": 1.525}
{"bond": "C8-C11", "length_angstrom": 1.525}
{"bond": "C11-F12", "length_angstrom": 1.339}
{"bond": "C11-F13", "length_angstrom": 1.341}
{"bond": "C11-F14", "length_angstrom": 1.343}
{"bond": "C8-C15", "length_angstrom": 1.542}
{"bond": "C15-C16", "length_angstrom": 1.522}
{"bond": "C16-S17", "length_angstrom": 1.847}
{"bond": "S17-C18", "length_angstrom": 1.834}
{"bond": "C18-C19", "length_angstrom": 1.457}
{"bond": "C19#N20", "length_angstrom": 1.158}
{"bond": "C16-C5", "length_angstrom": 1.546}
{"bond": "C18-C5", "length_angstrom": 1.565}

{"angle": "C1-C2-N3", "value_degrees": 123.9}
{"angle": "C1-C2-C5", "value_degrees": 123.8}
{"angle": "N3-C2-C5", "value_degrees": 112.0}
{"angle": "C2-N3-O4", "value_degrees": 111.5}
{"angle": "C2-C5-C6", "value_degrees": 110.5}
{"angle": "C2-C5-C16", "value_degrees": 115.6}
{"angle": "C2-C5-C18", "value_degrees": 116.5}
{"angle": "C6-C5-C16", "value_degrees": 110.4}
{"angle": "C6-C5-C18", "value_degrees": 108.2}
{"angle": "C16-C5-C18", "value_degrees": 94.5}
{"angle": "C5-C6-C7", "value_degrees": 111.3}
{"angle": "C6-C7-C8", "value_degrees": 111.2}
{"angle": "C7-C8-C9", "value_degrees": 113.1}
{"angle": "C7-C8-C11", "value_degrees": 108.0}

### C=C(NO)[C@@]12CC[C@@](CC)(C(F)(F)F)C[C@H]1S[C@H]2C#N

{"bond": "C1=C2", "length_angstrom": 1.336}
{"bond": "C2-N3", "length_angstrom": 1.414}
{"bond": "N3-O4", "length_angstrom": 1.419}
{"bond": "C2-C5", "length_angstrom": 1.530}
{"bond": "C5-C6", "length_angstrom": 1.526}
{"bond": "C6-C7", "length_angstrom": 1.539}
{"bond": "C7-C8", "length_angstrom": 1.551}
{"bond": "C8-C9", "length_angstrom": 1.544}
{"bond": "C9-C10", "length_angstrom": 1.526}
{"bond": "C8-C11", "length_angstrom": 1.526}
{"bond": "C11-F12", "length_angstrom": 1.341}
{"bond": "C11-F13", "length_angstrom": 1.340}
{"bond": "C11-F14", "length_angstrom": 1.340}
{"bond": "C8-C15", "length_angstrom": 1.562}
{"bond": "C15-C16", "length_angstrom": 1.504}
{"bond": "C16-S17", "length_angstrom": 1.846}
{"bond": "S17-C18", "length_angstrom": 1.861}
{"bond": "C18-C19", "length_angstrom": 1.450}
{"bond": "C19#N20", "length_angstrom": 1.157}
{"bond": "C16-C5", "length_angstrom": 1.534}
{"bond": "C18-C5", "length_angstrom": 1.564}

{"angle": "C1-C2-N3", "value_degrees": 122.4}
{"angle": "C1-C2-C5", "value_degrees": 121.3}
{"angle": "N3-C2-C5", "value_degrees": 116.3}
{"angle": "C2-N3-O4", "value_degrees": 111.8}
{"angle": "C2-C5-C6", "value_degrees": 111.0}
{"angle": "C2-C5-C16", "value_degrees": 117.9}
{"angle": "C2-C5-C18", "value_degrees": 109.7}
{"angle": "C6-C5-C16", "value_degrees": 105.0}
{"angle": "C6-C5-C18", "value_degrees": 121.6}
{"angle": "C16-C5-C18", "value_degrees": 90.7}
{"angle": "C5-C6-C7", "value_degrees": 107.1}
{"angle": "C6-C7-C8", "value_degrees": 115.8}
{"angle": "C7-C8-C9", "value_degrees": 112.2}
{"angle": "C7-C8-C11", "value_degrees": 107.1}

### C=C(NO)[C@@]12CC[C@](CC)(C(F)(F)F)C[C@@H]1S[C@@H]2C#N

{"bond": "C1=C2", "length_angstrom": 1.337}
{"bond": "C2-N3", "length_angstrom": 1.416}
{"bond": "N3-O4", "length_angstrom": 1.436}
{"bond": "C2-C5", "length_angstrom": 1.513}
{"bond": "C5-C6", "length_angstrom": 1.528}
{"bond": "C6-C7", "length_angstrom": 1.525}
{"bond": "C7-C8", "length_angstrom": 1.558}
{"bond": "C8-C9", "length_angstrom": 1.540}
{"bond": "C9-C10", "length_angstrom": 1.524}
{"bond": "C8-C11", "length_angstrom": 1.522}
{"bond": "C11-F12", "length_angstrom": 1.342}
{"bond": "C11-F13", "length_angstrom": 1.340}
{"bond": "C11-F14", "length_angstrom": 1.340}
{"bond": "C8-C15", "length_angstrom": 1.537}
{"bond": "C15-C16", "length_angstrom": 1.522}
{"bond": "C16-S17", "length_angstrom": 1.836}
{"bond": "S17-C18", "length_angstrom": 1.832}
{"bond": "C18-C19", "length_angstrom": 1.454}
{"bond": "C19#N20", "length_angstrom": 1.157}
{"bond": "C16-C5", "length_angstrom": 1.556}
{"bond": "C18-C5", "length_angstrom": 1.568}

{"angle": "C1-C2-N3", "value_degrees": 119.6}
{"angle": "C1-C2-C5", "value_degrees": 126.2}
{"angle": "N3-C2-C5", "value_degrees": 114.1}
{"angle": "C2-N3-O4", "value_degrees": 109.6}
{"angle": "C2-C5-C6", "value_degrees": 111.4}
{"angle": "C2-C5-C16", "value_degrees": 116.2}
{"angle": "C2-C5-C18", "value_degrees": 110.6}
{"angle": "C6-C5-C16", "value_degrees": 108.3}
{"angle": "C6-C5-C18", "value_degrees": 113.7}
{"angle": "C16-C5-C18", "value_degrees": 95.9}
{"angle": "C5-C6-C7", "value_degrees": 109.9}
{"angle": "C6-C7-C8", "value_degrees": 113.1}
{"angle": "C7-C8-C9", "value_degrees": 108.7}
{"angle": "C7-C8-C11", "value_degrees": 107.7}